Geometry (computed, gas phase, Å, at the energy minimum)

C=C/C=C(/CO)C(=O)c1ccccc1, C12H12O2:

Rotational constants (GHz): 0.974, 0.502, 0.379

26
C=C/C=C(/CO)C(=O)c1ccccc1 C12H12O2
C -1.158 1.251 -1.118
H 2.312 -2.016 -0.285
H -2.032 1.793 -1.468
C -1.191 -0.091 -1.219
C 2.548 -1.484 1.790
C 1.961 -0.854 2.886
H 2.476 -0.834 3.836
C -0.060 2.080 -0.650
O 0.245 -1.880 -1.667
H -0.912 0.202 1.434
H 0.665 4.022 -0.243
C -0.061 -1.000 -0.873
C 0.055 -0.270 1.536
C -2.354 -0.793 -1.875
H 0.865 1.600 -0.361
C 0.638 -0.902 0.438
C 1.884 -1.518 0.574
H -3.201 -0.112 -1.939
O -2.051 -1.197 -3.197
C 0.714 -0.253 2.760
H -1.071 3.921 -0.871
C -0.160 3.413 -0.582
H -2.654 -1.655 -1.271
H -1.232 -1.701 -3.137
H 0.256 0.229 3.611
H 3.517 -1.952 1.891

CP(C)(=O)c1ccc(CO)cc1, C9H13O2P:

Rotational constants (GHz): 2.096, 0.392, 0.367

25
CP(C)(=O)c1ccc(CO)cc1 C9H13O2P
C 1.098 2.806 -1.173
P 1.676 1.694 0.120
H -2.700 -0.659 0.042
C -1.918 -3.243 -0.072
C 1.268 2.531 1.662
H -1.293 1.360 0.135
H 1.274 2.337 -2.139
C -1.043 -2.017 -0.042
H -2.711 -2.942 -1.818
H 0.799 -3.108 -0.139
C 1.149 -0.994 -0.021
H 1.848 3.451 1.727
C -1.623 -0.748 0.031
H 0.206 2.766 1.723
H 1.541 1.881 2.490
H -2.337 -3.425 0.917
H -1.317 -4.116 -0.341
C 0.343 -2.129 -0.072
O -3.038 -3.105 -0.931
H 1.671 3.731 -1.119
O 3.097 1.314 0.000
C -0.824 0.385 0.078
H 2.227 -1.072 -0.047
H 0.038 3.031 -1.068
C 0.570 0.270 0.055

CNc1[nH]c(CF)c(NOC)c1F, C7H11F2N3O:

Rotational constants (GHz): 1.111, 0.562, 0.406

24
CNc1[nH]c(CF)c(NOC)c1F C7H11F2N3O
H -2.029 -1.314 0.253
O 1.797 2.147 0.878
H -0.457 -1.962 2.443
H 0.523 1.912 2.502
C -1.381 -1.644 -3.240
H 2.714 0.676 0.036
H -1.989 0.260 -2.791
C 0.297 0.269 -1.162
C 0.786 0.178 0.163
C -0.153 -0.547 0.872
H 1.354 3.471 2.315
C -0.149 -0.928 2.296
H -0.418 -1.430 -3.708
N -1.808 -0.603 -2.299
C 1.465 2.393 2.231
N -1.158 -0.879 0.007
H 0.847 -0.772 2.704
F -1.043 -0.140 3.032
H 2.259 2.045 2.893
H -2.138 -1.750 -4.013
F 0.923 0.869 -2.180
N 1.969 0.716 0.720
H -1.304 -2.589 -2.707
C -0.909 -0.377 -1.248

CC(=O)O[C@@H]1C[C@@H](C)CCC1=O, C9H14O3:

Rotational constants (GHz): 1.792, 0.610, 0.540

26
CC(=O)O[C@@H]1C[C@@H](C)CCC1=O C9H14O3
C -0.826 -0.709 -3.995
H -1.014 0.340 -4.213
H -0.602 -1.900 2.603
C 0.823 0.951 -0.464
H 2.153 0.309 1.061
H -1.787 -1.210 -3.905
C 0.479 1.350 1.964
C -1.170 -0.019 0.657
C -0.074 -0.806 -2.705
O 1.038 -1.240 -2.566
H 2.162 2.052 0.761
H -0.069 2.277 1.781
C 1.522 1.177 0.851
C -0.136 -0.230 -0.443
H 0.952 -1.437 1.923
H 0.447 -1.136 -0.266
O 0.946 1.667 -1.428
C 0.131 -1.095 2.552
H -1.305 0.464 2.724
O -0.823 -0.341 -1.678
H -1.844 -0.876 0.676
H 0.984 1.462 2.924
C -0.513 0.185 2.025
H 0.529 -0.938 3.554
H -0.239 -1.155 -4.789
H -1.764 0.859 0.395